Bond dissociation enthalpies, calculated (isolated molecules, 298.15 K, ±0.5 kcal/mol)

**CS(=O)(=O)CCCCCBr**

bond: radicals formed; bond dissociation enthalpy (kcal/mol)
C-H: [CH2]S(=O)(=O)CCCCCBr + [H] (hydrogen atom); 104.6
C-H: CS(=O)(=O)[CH]CCCCBr + [H] (hydrogen atom); 99.9
C-H: CS(=O)(=O)CC[CH]CCBr + [H] (hydrogen atom); 98.9
C-H: CS(=O)(=O)CCCC[CH]Br + [H] (hydrogen atom); 98.7
C-H: CS(=O)(=O)C[CH]CCCBr + [H] (hydrogen atom); 97.3
C-H: CS(=O)(=O)CCC[CH]CBr + [H] (hydrogen atom); 95.7
C-C: [CH2]S(C)(=O)=O + [CH2]CCCBr; 92.5
C-C: [CH2]CCCS(C)(=O)=O + [CH2]Br; 90.0
C-C: [CH2]CS(C)(=O)=O + [CH2]CCBr; 88.7
C-C: [CH2]CCS(C)(=O)=O + [CH2]CBr; 87.6
C-S: C[S](=O)=O + [CH2]CCCCBr; 72.3
C-S: [CH3] (methyl radical) + O=[S](=O)CCCCCBr; 71.5
C-Br: [CH2]CCCCS(C)(=O)=O + [Br] (bromine atom); 71.5

**CS(=O)(=O)CCCCCC#N**

C-C: [CH2]CCCCS(C)(=O)=O + [C]#N; 121.2
C-H: [CH2]S(=O)(=O)CCCCCC#N + [H] (hydrogen atom); 104.8
C-H: CS(=O)(=O)[CH]CCCCC#N + [H] (hydrogen atom); 100.1
C-H: CS(=O)(=O)CC[CH]CCC#N + [H] (hydrogen atom); 99.4
C-H: CS(=O)(=O)CCC[CH]CC#N + [H] (hydrogen atom); 98.7
C-H: CS(=O)(=O)C[CH]CCCC#N + [H] (hydrogen atom); 97.7
C-C: [CH2]S(C)(=O)=O + [CH2]CCCC#N; 92.2
C-H: CS(=O)(=O)CCCC[CH]C#N + [H] (hydrogen atom); 92.0
C-C: [CH2]CCS(C)(=O)=O + [CH2]CC#N; 90.8
C-C: [CH2]CS(C)(=O)=O + [CH2]CCC#N; 88.5
C-C: [CH2]CCCS(C)(=O)=O + [CH2]C#N; 83.4
C-S: C[S](=O)=O + [CH2]CCCCC#N; 72.1
C-S: [CH3] (methyl radical) + N#CCCCCC[S](=O)=O; 71.4

**CS(=O)(=O)CCCCCC1CC1**

C-H: CS(=O)(=O)CCCCCC1[CH]C1 + [H] (hydrogen atom); 108.5
C-H: CS(=O)(=O)CCCCC[C]1CC1 + [H] (hydrogen atom); 105.8
C-H: [CH2]S(=O)(=O)CCCCCC1CC1 + [H] (hydrogen atom); 104.4
C-H: CS(=O)(=O)CC[CH]CCC1CC1 + [H] (hydrogen atom); 98.8
C-H: CS(=O)(=O)[CH]CCCCC1CC1 + [H] (hydrogen atom); 98.5
C-H: CS(=O)(=O)CCC[CH]CC1CC1 + [H] (hydrogen atom); 98.4
C-C: [CH2]CCCCS(C)(=O)=O + [CH]1CC1; 98.0
C-H: CS(=O)(=O)C[CH]CCCC1CC1 + [H] (hydrogen atom); 97.2
C-H: CS(=O)(=O)CCCC[CH]C1CC1 + [H] (hydrogen atom); 96.2
C-C: [CH2]S(C)(=O)=O + [CH2]CCCC1CC1; 92.4
C-C: [CH2]CCS(C)(=O)=O + [CH2]CC1CC1; 89.0
C-C: [CH2]CS(C)(=O)=O + [CH2]CCC1CC1; 88.0
C-C: [CH2]CCCS(C)(=O)=O + [CH2]C1CC1; 86.1
C-S: C[S](=O)=O + [CH2]CCCCC1CC1; 72.0
C-S: [CH3] (methyl radical) + O=[S](=O)CCCCCC1CC1; 70.8